# Geometry, computed (gas phase, Å, at the energy minimum)

## C[C@H](CCN)OC(=O)CBr, C6H12BrNO2

22
C[C@H](CCN)OC(=O)CBr C6H12BrNO2
H 1.3131 -2.3701 -0.0566
O -1.2649 -1.9840 0.8245
C 1.6231 -1.4370 -0.5223
Br 0.5405 -1.3659 3.8785
H 1.2276 0.7237 -2.1340
H -1.8739 0.6844 -1.5142
H -1.8503 -1.2788 3.2105
H -1.0576 0.3244 3.0246
C -0.9821 -0.7426 2.8508
H -0.3719 -0.8592 -1.0472
H 1.7061 1.3090 -0.5374
C 0.4873 -0.4384 -0.5275
H -2.0248 2.1561 -2.1667
H 1.9298 -1.6485 -1.5458
H 2.4762 -1.0336 0.0221
N -1.3608 1.4147 -1.9912
H -0.5703 2.1457 -0.1328
O 0.0869 -0.1770 0.8453
C -0.2640 1.9064 -1.1563
C 0.8751 0.9005 -1.1166
C -0.7498 -1.0583 1.3972
H 0.1046 2.8283 -1.6048

Rotational constants (GHz): 1.782, 0.392, 0.380

## CCc1cccc(S(=O)(=O)NCS)c1, C9H13NO2S2

27
CCc1cccc(S(=O)(=O)NCS)c1 C9H13NO2S2
S 3.5449 -2.2179 1.4803
S 0.7476 -1.8661 -1.6962
H 1.2423 -2.7061 0.9501
O 1.1999 -1.8528 -3.0469
H -2.9796 0.2878 1.2405
C -0.8953 -0.1794 -0.3148
N 2.1043 -1.9619 -0.7770
H -3.1133 2.0047 0.9101
H -1.0147 0.7210 2.7349
H -1.2287 -1.0721 0.1981
C -1.4220 1.0682 0.0163
H 1.6116 -0.9755 1.0494
H -2.4310 1.6250 3.2757
C 0.0420 -0.2905 -1.3368
C -1.7072 1.5192 2.4691
H -1.3938 3.1580 -0.4551
C 1.9596 -1.9410 0.6711
H 2.8456 -1.3723 -1.1328
H 3.7141 -3.4656 1.0287
C -0.9864 2.1847 -0.6975
H 1.1763 0.7052 -2.8612
H 0.2541 2.9430 -2.2762
H -1.1375 2.4451 2.3971
C -2.4048 1.2096 1.1455
O -0.1430 -2.8608 -1.1958
C -0.0546 2.0670 -1.7241
C 0.4696 0.8236 -2.0525

Rotational constants (GHz): 0.674, 0.367, 0.289

## CS[C@@H]1CC[C@H](C2CC2)CC1, C10H18S

29
CS[C@@H]1CC[C@H](C2CC2)CC1 C10H18S
H -1.8336 -0.1633 0.2310
C -0.2767 1.1937 0.7880
H -0.5770 -1.3651 -1.5119
H 0.8214 0.9590 2.6411
C -2.8808 1.8547 -1.1947
H -0.8031 1.7504 -1.9251
H -2.7733 0.9145 -3.2105
C -2.7294 0.7021 -2.1535
H -3.1546 -0.2481 -1.8626
H 3.4962 -2.0823 -0.1008
H 1.5551 -1.3824 2.2131
H 4.8246 -1.0272 0.3957
C 3.8348 -1.3878 0.6647
C 0.5418 -1.5857 0.3197
C 0.3018 0.3383 1.9106
C 1.2444 -0.7432 1.3839
H 1.2244 -2.3329 -0.0880
S 2.7643 0.0548 0.7760
H -3.4065 1.6679 -0.2689
H -0.9714 1.9290 1.1984
H -0.2653 -2.1364 0.8153
H 0.7672 -0.2442 -1.3445
C -1.5466 1.1902 -1.3700
H 3.8930 -1.8959 1.6257
H -0.5177 -0.1636 2.4340
H 0.5260 1.7545 0.2995
C -0.0451 -0.7323 -0.7990
H -3.0250 2.8410 -1.6078
C -0.9891 0.3403 -0.2595

Rotational constants (GHz): 2.225, 0.477, 0.454

## C=C[C@H](O/C=C/[Si](C)(C)C)c1ccc(OC)cc1, C15H22O2Si

40
C=C[C@H](O/C=C/[Si](C)(C)C)c1ccc(OC)cc1 C15H22O2Si
H 1.0778 -1.9051 -4.4172
C 2.1683 0.0528 0.7250
H 4.3062 0.5713 3.4394
C 0.2805 1.4116 1.7061
H -0.5651 -1.9268 -5.0647
H -0.1007 2.1569 -3.8691
C 0.1187 1.2021 -4.3488
O 2.2664 1.0111 -0.3321
H 1.1789 1.1866 -4.6057
H 0.6908 -1.9394 1.8141
C 0.6101 -0.1659 -1.6728
H 4.3166 0.3275 1.0214
Si -0.3480 -0.2414 -3.2568
H 2.4648 0.3921 3.4690
C -0.8954 1.5154 2.4259
C -2.1759 -0.1774 -2.8708
C 1.4969 0.8083 -1.4320
C 3.3861 0.2863 1.5754
H 1.7037 1.5905 -2.1517
H -2.6558 -1.0801 4.8832
C -3.2985 -0.5656 4.1667
H -2.7738 -0.2126 -3.7831
H 0.4188 -0.9046 -0.9016
C 0.2503 -0.9649 1.9875
H 2.2384 -0.9484 0.2826
H -4.1861 -0.2017 4.6730
O -2.6580 0.5764 3.6337
C 0.8672 0.1654 1.4754
H -1.3856 -1.7791 3.1077
H -0.2133 -2.7046 -3.5227
H -0.4469 1.1633 -5.2812
C -0.9321 -0.8785 2.7241
H -2.4300 0.7364 -2.3326
C 0.0225 -1.8426 -4.1488
C 3.3828 0.4242 2.8987
H -1.3626 2.4733 2.6036
H -3.5897 -1.2603 3.3770
H -2.4712 -1.0224 -2.2464
C -1.5068 0.3694 2.9412
H 0.7499 2.3003 1.3074

Rotational constants (GHz): 0.455, 0.221, 0.168

## COCC(=O)N(C)COc1ccccc1, C11H15NO3

30
COCC(=O)N(C)COc1ccccc1 C11H15NO3
H 3.0830 -2.1522 -0.5579
H -2.1712 3.9364 -0.6103
O -1.7114 -1.0286 0.9741
C -1.4719 0.6147 -0.8183
O 2.8799 -0.2173 -0.0381
H -1.1137 -0.1072 -1.5377
C -1.7843 0.2501 0.4873
C -1.0340 -1.9967 0.1988
H -1.3743 -2.0222 -0.8319
H 0.8985 -0.7789 1.9930
H -1.2633 -2.9373 0.6959
H 2.6520 1.2425 -1.4941
C -2.3690 2.5267 1.0030
C 2.3381 1.0186 -0.4711
C 1.0480 -1.5861 -0.9739
H 2.7199 1.7813 0.2003
C 1.0164 -1.7505 1.5165
C -2.0620 2.9071 -0.3018
O 0.4958 -1.6676 -2.0620
C -2.2294 1.2063 1.3994
H 2.8414 -1.0560 -1.9312
H -1.3726 2.2289 -2.2152
H 1.2458 1.0145 -0.4287
H -2.4640 0.8927 2.4065
N 0.3897 -1.7796 0.2037
C 2.5410 -1.2714 -0.9035
H -2.7199 3.2609 1.7144
C -1.6167 1.9484 -1.2000
H 0.5346 -2.5038 2.1390
H 2.0736 -1.9737 1.4439

Rotational constants (GHz): 0.913, 0.444, 0.387

## N#CCNS(=O)(=O)c1cccc(Br)c1, C8H7BrN2O2S

21
N#CCNS(=O)(=O)c1cccc(Br)c1 C8H7BrN2O2S
H 2.1513 -2.3231 1.5042
H 0.9802 -1.3505 3.4560
Br -1.4615 0.2585 3.7573
C 0.5981 -1.1982 2.4579
N 1.5539 2.2044 0.4784
C -1.0758 -0.2398 0.9960
H -1.9828 0.3262 0.8453
O -2.2777 0.1180 -1.6003
H -1.0807 2.2801 -1.3035
S -0.9667 -0.4267 -1.7169
C 0.8302 2.1632 -0.4221
C 1.2544 -1.7397 1.3563
C 0.7621 -1.5371 0.0750
C -0.0524 2.0836 -1.6008
O -0.6582 -1.5342 -2.5551
C -0.3945 -0.7805 -0.0884
H 0.2426 2.8585 -2.3052
H 1.2532 -1.9659 -0.7867
C -0.5625 -0.4609 2.2664
N -0.0146 0.7965 -2.2708
H 0.9014 0.4677 -2.5430

Rotational constants (GHz): 0.791, 0.280, 0.270